Deprotonation enthalpies of NC1CCCNC1, calculated (isolated molecules, 298.15 K, ±0.4 kcal/mol)

ion formed: atom, deprotonation enthalpy (kcal/mol)
NC1CCC[N-]C1: N, 387.1
[NH-]C1CCCNC1: N, 390.5